Computed enthalpies of isomers (isolated molecules, 298.15 K, ±0.9 kJ/mol)

C9H17NO3S:

isomer: ΔH relative to the lowest isomer listed (kJ/mol)
- NC[C@@H](OC(=O)O)[C@H]1CCC[C@@H](S)C1: 0
- NC[C@@H](OC(=O)O)[C@@H]1CCC[C@H](S)C1: 2
- NC[C@@H](OC(=O)O)[C@H]1CCC[C@H](S)C1: 7
- NC[C@@H](OC(=O)O)[C@@H]1CCC[C@@H](S)C1: 7

C14H17N5O4S:

- O=S(=O)(CCOc1cnn(/C=N/c2ccccn2)n1)[C@@H]1CCOC1: 0
- O=S(=O)(CCOc1cnn(/C=N\c2ccccn2)n1)[C@@H]1CCOC1: 14

C10H11NO4:

- CO/C=N/OC(=O)COc1ccccc1: 0
- CO/C=N\OC(=O)COc1ccccc1: 13

C6H11NO3S:

- COC/N=C/C=C/S(C)(=O)=O: 0
- COC/N=C/C=C\S(C)(=O)=O: 11
- COC/N=C\C=C\S(C)(=O)=O: 18
- COC/N=C\C=C/S(C)(=O)=O: 33

C8H13NO2:

- C=C[C@@H]1CO[C@@H](NC(C)=O)C1: 0
- C=C[C@@H]1CO[C@H](NC(C)=O)C1: 3

C7H10ClN:

- C#CCN(C)/C=C/CCl: 0
- C#CCN(C)/C=C\CCl: 14

C8H10BrN3O3S:

- NS(=O)(=O)c1ccc(NCBr)c(/C=N/O)c1: 0
- NS(=O)(=O)c1ccc(NCBr)c(/C=N\O)c1: 18

C6H8O2:

- C=C(C)/C=C/C(=O)O: 0
- C=C(C)/C=C\C(=O)O: 28